## Enthalpies of isomers of C2H5BrN2 (calculated, isolated molecules, 298.15 K, ±0.6 kJ/mol)

isomer: ΔH relative to the lowest isomer listed (kJ/mol)
NC/N=C/Br: 13.5
NC/N=C\Br: 0.0